Calculated positions (Å), a relaxed molecule. Atoms in the order of the SMILES, hydrogens last

{"atoms": ["C", "Si", "C", "C", "C", "C", "O", "O", "N", "C", "O", "C", "F", "F", "F", "H", "H", "H", "H", "H", "H", "H", "H", "H", "H", "H", "H"],
 "positions": [[-1.41, -0.13, 1.07], [-1.0, -1.19, -0.41], [-1.92, -0.6, -1.92], [-1.38, -2.97, -0.04], [0.86, -1.06, -0.81], [1.67, -1.3, 0.41], [2.0, -2.37, 0.84], [2.06, -0.21, 1.18], [1.66, 1.03, 0.66], [2.06, 1.94, 1.45], [1.83, 3.26, 1.21], [1.17, 3.63, 0.07], [1.1, 4.95, 0.1], [-0.07, 3.15, 0.03], [1.8, 3.26, -1.03], [-0.84, -0.43, 1.95], [-1.2, 0.92, 0.88], [-2.47, -0.22, 1.32], [-1.7, 0.45, -2.12], [-3.0, -0.69, -1.77], [-1.65, -1.18, -2.8], [-1.21, -3.6, -0.92], [-2.41, -3.1, 0.27], [-0.73, -3.35, 0.76], [1.07, -0.1, -1.26], [1.08, -1.87, -1.5], [2.62, 1.78, 2.36]]}

Bonds of each atom but hydrogen, with their lengths:
C1: Si2 1.87, H16 1.09, H17 1.09, H18 1.09
Si2: C1 1.87, C3 1.86, C4 1.86, C5 1.91
C3: Si2 1.86, H19 1.09, H20 1.09, H21 1.09
C4: Si2 1.86, H22 1.10, H23 1.08, H24 1.10
C5: Si2 1.91, C6 1.48, H25 1.08, H26 1.09
C6: C5 1.48, O7 1.20, O8 1.39
O7: C6 1.20
O8: C6 1.39, N9 1.40
N9: O8 1.40, C10 1.27
C10: N9 1.27, O11 1.36, H27 1.08
O11: C10 1.36, C12 1.37
C12: O11 1.37, F13 1.32, F14 1.33, F15 1.32
F13: C12 1.32
F14: C12 1.33
F15: C12 1.32

Double bonds: C6=O7, N9=C10

SMILES: C[Si](C)(C)CC(=O)O/N=C/OC(F)(F)F